Conformers (calculated, gas phase, atoms numbered as in the SMILES, hydrogens last, ±0.1 kcal/mol)

C#CCCC(=O)C(=O)CC#C

conformer: shape | relative energy (kcal/mol)
1: C2-C3-C4-C5 -180°; C3-C4-C5-O6 0°; C4-C5-C7-O8 0°; C5-C7-C9-C10 179° | 0.00
2: C2-C3-C4-C5 -178°; C3-C4-C5-O6 1°; C4-C5-C7-O8 23°; C5-C7-C9-C10 69° | 0.14
3: C2-C3-C4-C5 -70°; C3-C4-C5-O6 -14°; C4-C5-C7-O8 -18°; C5-C7-C9-C10 -72° | 0.65

C#CCCC(=O)C(=O)CC(=O)OC

1: C2-C3-C4-C5 180°; C3-C4-C5-O6 0°; C4-C5-C7-O8 -25°; C5-C7-C9-C10 -62°; C7-C9-C10-O11 -9° | 0.00
2: C2-C3-C4-C5 -179°; C3-C4-C5-O6 1°; C4-C5-C7-O8 -19°; C5-C7-C9-C10 -61°; C7-C9-C10-O11 -13° | 0.05
3: C2-C3-C4-C5 179°; C3-C4-C5-O6 1°; C4-C5-C7-O8 -12°; C5-C7-C9-C10 -59°; C7-C9-C10-O11 159° | 0.89
4: C2-C3-C4-C5 71°; C3-C4-C5-O6 10°; C4-C5-C7-O8 -16°; C5-C7-C9-C10 -59°; C7-C9-C10-O11 -22° | 1.01
5: C2-C3-C4-C5 67°; C3-C4-C5-O6 -109°; C4-C5-C7-O8 18°; C5-C7-C9-C10 74°; C7-C9-C10-O11 -180° | 1.07

C#CCCC(=O)C(=O)CCN

1: C2-C3-C4-C5 179°; C3-C4-C5-O6 0°; C4-C5-C7-O8 -28°; C5-C7-C9-C10 -51°; C7-C9-C10-N11 -41° | 0.00
2: C2-C3-C4-C5 -70°; C3-C4-C5-O6 -15°; C4-C5-C7-O8 0°; C5-C7-C9-C10 179°; C7-C9-C10-N11 67° | 0.53
3: C2-C3-C4-C5 71°; C3-C4-C5-O6 13°; C4-C5-C7-O8 -6°; C5-C7-C9-C10 -177°; C7-C9-C10-N11 65° | 0.60
4: C2-C3-C4-C5 -52°; C3-C4-C5-O6 123°; C4-C5-C7-O8 -19°; C5-C7-C9-C10 178°; C7-C9-C10-N11 67° | 0.98
5: C2-C3-C4-C5 179°; C3-C4-C5-O6 1°; C4-C5-C7-O8 -3°; C5-C7-C9-C10 178°; C7-C9-C10-N11 175° | 1.45

C#CCCC(=O)C(=O)CCO

1: C2-C3-C4-C5 -180°; C3-C4-C5-O6 2°; C4-C5-C7-O8 5°; C5-C7-C9-C10 -175°; C7-C9-C10-O11 -64°; hydrogen bond O11-H···O8 2.22 Å | 0.00
2: C2-C3-C4-C5 -50°; C3-C4-C5-O6 124°; C4-C5-C7-O8 -19°; C5-C7-C9-C10 171°; C7-C9-C10-O11 65°; hydrogen bond O11-H···O8 2.21 Å | 0.75
3: C2-C3-C4-C5 -178°; C3-C4-C5-O6 2°; C4-C5-C7-O8 30°; C5-C7-C9-C10 48°; C7-C9-C10-O11 45° | 1.87
4: C2-C3-C4-C5 179°; C3-C4-C5-O6 -1°; C4-C5-C7-O8 -22°; C5-C7-C9-C10 -60°; C7-C9-C10-O11 -45° | 1.88
5: C2-C3-C4-C5 -68°; C3-C4-C5-O6 -15°; C4-C5-C7-O8 2°; C5-C7-C9-C10 58°; C7-C9-C10-O11 -97°; hydrogen bond O11-H···O6 1.95 Å | 2.29